Reaction enthalpies from bond strengths (calculated, isolated molecules, 298.15 K, bond dissociation enthalpies in kJ/mol, ±2 kJ/mol):

CC(C)c1ccc(-c2ccc(C#N)cc2)o1 + [H][H] (hydrogen) -> CCC (propane) + N#Cc1ccc(-c2ccco2)cc1 (2-(4-cyanophenyl)furan): ΔH -12.5 kJ/mol
  broken: C-C in CC(C)c1ccc(-c2ccc(C#N)cc2)o1 466.8, H-H in [H][H] (hydrogen) 435.4
  formed: C-H in CCC (propane) 411.8, C-H in N#Cc1ccc(-c2ccco2)cc1 (2-(4-cyanophenyl)furan) 502.9

CC(C)c1ccc(CF)o1 + CCl (chloromethane) -> CCF + CC(C)c1ccc(Cl)o1: ΔH 8.1 kJ/mol
  broken: C-C in CC(C)c1ccc(CF)o1 468.9, C-Cl in CCl (chloromethane) 349.7
  formed: C-C in CCF 388.2, C-Cl in CC(C)c1ccc(Cl)o1 422.3

CC(C)c1ccc(N)o1 + ClCl (chlorine) -> CC(C)c1oc(N)cc1Cl + Cl (hydrogen chloride): ΔH -115.6 kJ/mol
  broken: C-H in CC(C)c1ccc(N)o1 497.7, Cl-Cl in ClCl (chlorine) 242.0
  formed: C-Cl in CC(C)c1oc(N)cc1Cl 424.2, H-Cl in Cl (hydrogen chloride) 431.1

CC(C)c1ccco1 (2-isopropylfuran) + Cl (hydrogen chloride) -> CC(C)c1ccc(Cl)o1 + [H][H] (hydrogen): ΔH 72.5 kJ/mol
  broken: C-H in CC(C)c1ccco1 (2-isopropylfuran) 499.1, Cl-H in Cl (hydrogen chloride) 431.1
  formed: C-Cl in CC(C)c1ccc(Cl)o1 422.3, H-H in [H][H] (hydrogen) 435.4

CCc1ccc(-c2ccc(F)cc2)o1 + OO (hydrogen peroxide) -> CC(O)c1ccc(-c2ccc(F)cc2)o1 + O (water): ΔH -265.8 kJ/mol
  broken: C-H in CCc1ccc(-c2ccc(F)cc2)o1 347.8, O-O in OO (hydrogen peroxide) 209.5
  formed: C-O in CC(O)c1ccc(-c2ccc(F)cc2)o1 326.7, H-O in O (water) 496.4

CCc1ccc(-c2ccc([N+](=O)[O-])cc2)o1 + [H][H] (hydrogen) -> C (methane) + Cc1ccc(-c2ccc([N+](=O)[O-])cc2)o1: ΔH -53.5 kJ/mol
  broken: C-C in CCc1ccc(-c2ccc([N+](=O)[O-])cc2)o1 305.3, H-H in [H][H] (hydrogen) 435.4
  formed: C-H in C (methane) 438.0, C-H in Cc1ccc(-c2ccc([N+](=O)[O-])cc2)o1 356.2